Tautomers, calculated (isolated molecules, 298.15 K, from a machine-learned potential, ±1.4 kJ/mol):

{"tautomer_a": "CC(=O)N=CCN", "tautomer_b": "C=C(O)N=CCN", "delta_h_a_to_b_kj_per_mol": 63.3, "delta_g_a_to_b_kj_per_mol": 66.7}
{"tautomer_a": "CC(=O)N=CCO", "tautomer_b": "C=C(O)N=CCO", "delta_h_a_to_b_kj_per_mol": 60.2, "delta_g_a_to_b_kj_per_mol": 64.1}
{"tautomer_a": "CC(=O)N=CCl", "tautomer_b": "C=C(O)N=CCl", "delta_h_a_to_b_kj_per_mol": 65.2, "delta_g_a_to_b_kj_per_mol": 68.9}